Conformers of O[C@@]12CC[C@@H]1[C@@H]1CC[C@@H]1CS2, calculated (gas phase, atoms numbered as in the SMILES, hydrogens last, from a machine-learned potential, ±0.1 kcal/mol)

conformer  shape              energy above the lowest (kcal/mol)
1          H12-O1-C2-C3 87°   0.00
2          H12-O1-C2-C3 82°   0.98
3          H12-O1-C2-C3 -60°  2.84
4          H12-O1-C2-C3 72°   3.47
5          H12-O1-C2-C3 -58°  3.50